## Electron affinities of radicals, calculated (isolated molecules, 298.15 K, machine-learned potential, ±1.8 kJ/mol)

radical: anion; electron affinity (kJ/mol)
- [NH]c1cnc(N)cn1: [NH-]c1cnc(N)cn1; 176
- [CH2]C(=O)CN=C=S: [CH2-]C(=O)CN=C=S; 244
- CC(=O)[CH]N=C=S: CC(=O)[CH-]N=C=S; 233